## Calculated acidities of CC(C)C(N)C(=O)NCC(C)(C)C (gas phase, 298.15 K, ±0.02 eV)

{"ion_formed": "CC(C)C(N)C(=O)[N-]CC(C)(C)C", "atom": "N", "deprotonation_enthalpy_ev": 15.401}
{"ion_formed": "CC(C)C([NH-])C(=O)NCC(C)(C)C", "atom": "N", "deprotonation_enthalpy_ev": 16.254}
{"ion_formed": "CC(C)[C-](N)C(=O)NCC(C)(C)C", "atom": "C", "deprotonation_enthalpy_ev": 16.322}